Bond lengths and angles (computed, gas phase, atoms numbered as in the SMILES, hydrogens last)

**CN[C@]1(N(C)C)c2nnsc2[C@](CCO)(OC#N)N[C@@H]1SC**

bond: length (Å)
C1-N2: 1.449
N2-C3: 1.435
C3-N4: 1.496
N4-C5: 1.461
N4-C6: 1.461
C3-C7: 1.508
C7:N8: 1.359
N8:N9: 1.290
N9:S10: 1.678
S10:C11: 1.685
C11-C12: 1.485
C12-C13: 1.524
C13-C14: 1.526
C14-O15: 1.407
C12-O16: 1.570
O16-C17: 1.278
C17#N18: 1.164
C12-N19: 1.396
N19-C20: 1.449
C20-S21: 1.825
S21-C22: 1.804
C20-C3: 1.552
C11:C7: 1.365
C1-H23: 1.090
C1-H24: 1.094
C1-H25: 1.088
N2-H26: 1.009
C5-H27: 1.096
C5-H28: 1.088
C5-H29: 1.089
C6-H30: 1.089
C6-H31: 1.094
C6-H32: 1.087
C13-H33: 1.094
C13-H34: 1.090
C14-H35: 1.094
C14-H36: 1.089
O15-H37: 0.978
N19-H38: 1.008
C20-H39: 1.089
C22-H40: 1.090
C22-H41: 1.087
C22-H42: 1.087

angle: value (degrees)
C1-N2-C3: 119.2
N2-C3-N4: 118.2
N2-C3-C7: 107.1
N2-C3-C20: 110.4
N4-C3-C7: 105.5
N4-C3-C20: 109.3
C7-C3-C20: 105.4
C3-N4-C5: 111.5
C3-N4-C6: 117.8
C5-N4-C6: 110.5
C3-C7-N8: 123.3
C3-C7-C11: 122.4
N8-C7-C11: 114.3
C7-N8-N9: 113.5

**CN[C@]1(N(C)C)c2nnsc2[C@@](CCO)(OC#N)N[C@@H]1SC**

bond: length (Å)
C1-N2: 1.460
N2-C3: 1.451
C3-N4: 1.450
N4-C5: 1.449
N4-C6: 1.456
C3-C7: 1.528
C7:N8: 1.369
N8:N9: 1.283
N9:S10: 1.692
S10:C11: 1.689
C11-C12: 1.486
C12-C13: 1.516
C13-C14: 1.526
C14-O15: 1.412
C12-O16: 1.561
O16-C17: 1.282
C17#N18: 1.164
C12-N19: 1.406
N19-C20: 1.476
C20-S21: 1.800
S21-C22: 1.808
C20-C3: 1.553
C11:C7: 1.370
C1-H23: 1.087
C1-H24: 1.093
C1-H25: 1.088
N2-H26: 1.011
C5-H27: 1.088
C5-H28: 1.089
C5-H29: 1.100
C6-H30: 1.085
C6-H31: 1.095
C6-H32: 1.091
C13-H33: 1.091
C13-H34: 1.092
C14-H35: 1.088
C14-H36: 1.095
O15-H37: 0.962
N19-H38: 1.014
C20-H39: 1.094
C22-H40: 1.087
C22-H41: 1.087
C22-H42: 1.088

angle: value (degrees)
C1-N2-C3: 116.3
N2-C3-N4: 109.3
N2-C3-C7: 112.1
N2-C3-C20: 107.5
N4-C3-C7: 107.6
N4-C3-C20: 115.1
C7-C3-C20: 105.3
C3-N4-C5: 115.5
C3-N4-C6: 118.4
C5-N4-C6: 110.8
C3-C7-N8: 122.6
C3-C7-C11: 124.1
N8-C7-C11: 113.2
C7-N8-N9: 114.1